Conformers, computed (isolated molecules, atoms numbered as in the SMILES, hydrogens last, machine-learned potential, ±0.4 kJ/mol)

CN(C)C[P@@](C)[C@@H]1CCC[C@@H]1C(=O)O[C@H]1C[C@@H]2CNO[C@H]2C1:

conformer: shape | energy above the lowest (kJ/mol)
1: C1-N2-C4-P5 167°; N2-C4-P5-C6 -170°; C4-P5-C7-C8 -155°; C10-C11-C12-O13 127°; C11-C12-O14-C15 -178° | 0.0
2: C1-N2-C4-P5 167°; N2-C4-P5-C6 -178°; C4-P5-C7-C8 -74°; C10-C11-C12-O13 1°; C11-C12-O14-C15 174° | 7.8
3: C1-N2-C4-P5 -164°; N2-C4-P5-C6 78°; C4-P5-C7-C8 -51°; C10-C11-C12-O13 -37°; C11-C12-O14-C15 178° | 9.4
4: C1-N2-C4-P5 -72°; N2-C4-P5-C6 -174°; C4-P5-C7-C8 -61°; C10-C11-C12-O13 107°; C11-C12-O14-C15 171° | 14.6
5: C1-N2-C4-P5 66°; N2-C4-P5-C6 108°; C4-P5-C7-C8 68°; C10-C11-C12-O13 136°; C11-C12-O14-C15 -177° | 15.0

CN(C)C[P@@](C)[C@@H]1CCC[C@H]1C(=O)O[C@H]1C[C@@H]2CNO[C@@H]2C1:

1: C1-N2-C4-P5 -164°; N2-C4-P5-C6 75°; C4-P5-C7-C8 -162°; C10-C11-C12-O13 36°; C11-C12-O14-C15 -174° | 0.0
2: C1-N2-C4-P5 169°; N2-C4-P5-C6 -164°; C4-P5-C7-C8 87°; C10-C11-C12-O13 -133°; C11-C12-O14-C15 177° | 1.0
3: C1-N2-C4-P5 -166°; N2-C4-P5-C6 73°; C4-P5-C7-C8 -171°; C10-C11-C12-O13 86°; C11-C12-O14-C15 178° | 2.1
4: C1-N2-C4-P5 73°; N2-C4-P5-C6 76°; C4-P5-C7-C8 -45°; C10-C11-C12-O13 24°; C11-C12-O14-C15 -174° | 9.0
5: C1-N2-C4-P5 66°; N2-C4-P5-C6 106°; C4-P5-C7-C8 78°; C10-C11-C12-O13 56°; C11-C12-O14-C15 -179° | 10.6